# (RbCl)4 clusters (from a machine-learned potential, ±0.05 eV), calculated

| isomer | shape | neighbours per atom | relative energy (eV) |
| --- | --- | --- | --- |
| A | round | 3.0 | 0.0 |
| B | flat | 2.5 | 0.8 |
| C | long | 2.8 | 0.9 |
| D | compact | 2.5 | 1.1 |
| E | flattened | 2.5 | 1.2 |

Isomer A (Å):
Cl (1.28, 1.24, 2.90); Cl (3.74, -0.47, -0.32); Rb (2.56, 2.32, 0.30); Cl (-0.00, 1.60, -1.28); Rb (-1.27, 0.50, 1.31); Cl (-0.11, -2.31, 0.70); Rb (2.44, -1.56, 2.27); Rb (1.17, -1.19, -1.88)

Neighbours:
Cl: 4 with 3 Rb
Rb: 4 with 3 Cl

Isomer B (Å):
atom,x,y,z
Rb,0.805,1.848,-4.718
Cl,-0.385,-0.850,1.431
Cl,0.376,-0.533,-2.908
Rb,0.055,1.530,-0.521
Cl,0.533,3.787,-2.519
Cl,-0.283,-5.146,1.136
Rb,-0.065,-2.921,-0.946
Rb,-0.591,-3.194,3.317

Neighbours:
Cl: 2 with 3 Rb, 2 with 2 Rb
Rb: 2 with 2 Cl, 2 with 3 Cl

Isomer C (Å):
8
Rb4Cl4
Rb     -1.354     -0.914      1.008
Cl     -0.782     -2.625      3.331
Rb     -0.001     -0.149      4.961
Cl     -0.881      2.300      6.970
Cl     -0.641      1.672      2.384
Rb      0.501      3.571      4.468
Cl      2.675      1.656      5.630
Rb      1.690      1.932      8.424

Neighbours:
Cl: 3 with 3 Rb, 1 with 2 Rb
Rb: 2 with 2 Cl, 1 with 4 Cl, 1 with 3 Cl